**Calculated electron affinities of radicals (isolated molecules, 298.15 K, machine-learned potential, ±0.5 kcal/mol)**

radical: anion | electron affinity (kcal/mol)
- N#C[C](O)Cc1ccc(N)cc1: N#C[C-](O)Cc1ccc(N)cc1 | 26.8
- N#CC([O])Cc1ccc(N)cc1: N#CC([O-])Cc1ccc(N)cc1 | 68.0
- N#CC(O)Cc1ccc([NH])cc1: N#CC(O)Cc1ccc([NH-])cc1 | 49.6